# Bonds broken and formed (computed, gas phase, 298.15 K, bond dissociation enthalpies in kJ/mol, ±1.9 kJ/mol)

C=CC(O)C=CN + F (hydrogen fluoride) -> C=CC(O)C=CF + N (ammonia); broken C-N in C=CC(O)C=CN 432, F-H in F (hydrogen fluoride) 570; formed C-F in C=CC(O)C=CF 519, N-H in N (ammonia) 449; ΔH 1002 - 968 = 34 kJ/mol